## Bond dissociation enthalpy by substituent, computed (isolated molecules, 298.15 K, from a machine-learned potential, ±0.5 kcal/mol)

substituent: molecule, product, bond dissociation enthalpy (kcal/mol)
- phenyl: Cc1ccc(-c2ccccc2)nn1, Cc1c[c]c(-c2ccccc2)nn1 + [H], 109.6
- tert-butyl: Cc1ccc(C(C)(C)C)nn1, Cc1c[c]c(C(C)(C)C)nn1 + [H], 109.7
- vinyl: C=Cc1ccc(C)nn1, C=Cc1[c]cc(C)nn1 + [H], 110.0
- isopropyl: Cc1ccc(C(C)C)nn1, Cc1c[c]c(C(C)C)nn1 + [H], 110.2
- amino: Cc1ccc(N)nn1, Cc1c[c]c(N)nn1 + [H], 110.4
- ethyl: CCc1ccc(C)nn1, CCc1[c]cc(C)nn1 + [H], 110.5
- aminomethyl: Cc1ccc(CN)nn1, Cc1c[c]c(CN)nn1 + [H], 110.8
- benzyl: Cc1ccc(Cc2ccccc2)nn1, Cc1c[c]c(Cc2ccccc2)nn1 + [H], 110.9
- mercapto: Cc1ccc(S)nn1, Cc1c[c]c(S)nn1 + [H], 111.3
- methylthio: CSc1ccc(C)nn1, CSc1[c]cc(C)nn1 + [H], 111.3
- ethynyl: C#Cc1ccc(C)nn1, C#Cc1[c]cc(C)nn1 + [H], 111.9
- bromo: Cc1ccc(Br)nn1, Cc1c[c]c(Br)nn1 + [H], 112.4
- trifluoromethyl: Cc1ccc(C(F)(F)F)nn1, Cc1c[c]c(C(F)(F)F)nn1 + [H], 112.4
- chloro: Cc1ccc(Cl)nn1, Cc1c[c]c(Cl)nn1 + [H], 112.5
- cyano: Cc1ccc(C#N)nn1, Cc1c[c]c(C#N)nn1 + [H], 112.6
- acetamido: CC(=O)Nc1ccc(C)nn1, CC(=O)Nc1[c]cc(C)nn1 + [H], 112.7
- hydroxy: Cc1ccc(O)nn1, Cc1c[c]c(O)nn1 + [H], 112.7
- methylsulfonyl: Cc1ccc(S(C)(=O)=O)nn1, Cc1c[c]c(S(C)(=O)=O)nn1 + [H], 113.8
- carbamoyl: Cc1ccc(C(N)=O)nn1, Cc1c[c]c(C(N)=O)nn1 + [H], 114.2
- carboxy: Cc1ccc(C(=O)O)nn1, Cc1c[c]c(C(=O)O)nn1 + [H], 114.4

- phenyl: C#CC1CCN(c2ccccc2)CC1, C#CC1C[CH]N(c2ccccc2)CC1 + [H], 90.4
- H: C#CC1CCNCC1, C#CC1C[CH]NCC1 + [H], 91.5
- isopropyl: C#CC1CCN(C(C)C)CC1, C#CC1C[CH]N(C(C)C)CC1 + [H], 91.7
- vinyl: C#CC1CCN(C=C)CC1, C#CC1C[CH]N(C=C)CC1 + [H], 91.8
- ethyl: C#CC1CCN(CC)CC1, C#CC1C[CH]N(CC)CC1 + [H], 91.9
- carbamoyl: C#CC1CCN(C(N)=O)CC1, C#CC1C[CH]N(C(N)=O)CC1 + [H], 92.0
- dimethylamino: C#CC1CCN(N(C)C)CC1, C#CC1C[CH]N(N(C)C)CC1 + [H], 92.0
- benzyl: C#CC1CCN(Cc2ccccc2)CC1, C#CC1C[CH]N(Cc2ccccc2)CC1 + [H], 92.1
- cyclopropyl: C#CC1CCN(C2CC2)CC1, C#CC1C[CH]N(C2CC2)CC1 + [H], 92.5
- aminomethyl: C#CC1CCN(CN)CC1, C#CC1C[CH]N(CN)CC1 + [H], 92.6
- methylthio: C#CC1CCN(SC)CC1, C#CC1C[CH]N(SC)CC1 + [H], 92.8
- methoxycarbonyl: C#CC1CCN(C(=O)OC)CC1, C#CC1C[CH]N(C(=O)OC)CC1 + [H], 93.3
- ethynyl: C#CC1CCN(C#C)CC1, C#CC1C[CH]N(C#C)CC1 + [H], 93.4
- acetamido: C#CC1CCN(NC(C)=O)CC1, C#CC1C[CH]N(NC(C)=O)CC1 + [H], 93.9
- formyl: C#CC1CCN(C=O)CC1, C#CC1C[CH]N(C=O)CC1 + [H], 94.0
- acetoxy: C#CC1CCN(OC(C)=O)CC1, C#CC1C[CH]N(OC(C)=O)CC1 + [H], 94.5
- cyano: C#CC1CCN(C#N)CC1, C#CC1C[CH]N(C#N)CC1 + [H], 94.7
- trifluoromethyl: C#CC1CCN(C(F)(F)F)CC1, C#CC1C[CH]N(C(F)(F)F)CC1 + [H], 95.2
- chloro: C#CC1CCN(Cl)CC1, C#CC1C[CH]N(Cl)CC1 + [H], 95.4
- carboxy: C#CC1CCN(C(=O)O)CC1, C#CC1C[CH]N(C(=O)O)CC1 + [H], 97.1

- methoxy: COc1cccc(CC(C)(C)C)c1, COc1c[c]ccc1 + [CH2]C(C)(C)C, 103.3
- H: CC(C)(C)Cc1ccccc1, [CH2]C(C)(C)C + [c]1ccccc1, 103.5
- diazomethyl: CC(C)(C)Cc1cccc(C=[N+]=[N-])c1, [CH2]C(C)(C)C + [N-]=[N+]=Cc1c[c]ccc1, 103.7
- 4-fluorophenyl: CC(C)(C)Cc1cccc(-c2ccc(F)cc2)c1, [CH2]C(C)(C)C + Fc1ccc(-c2c[c]ccc2)cc1, 103.9
- acetyl: CC(=O)c1cccc(CC(C)(C)C)c1, CC(=O)c1c[c]ccc1 + [CH2]C(C)(C)C, 104.0
- carboxymethyl: CC(C)(C)Cc1cccc(CC(=O)O)c1, [CH2]C(C)(C)C + O=C(O)Cc1c[c]ccc1, 104.0
- azido: CC(C)(C)Cc1cccc(N=[N+]=[N-])c1, [CH2]C(C)(C)C + [N-]=[N+]=Nc1c[c]ccc1, 104.0
- peroxycarboxy: CC(C)(C)Cc1cccc(C(=O)OO)c1, [CH2]C(C)(C)C + O=C(OO)c1c[c]ccc1, 104.7
- nitrooxy: CC(C)(C)Cc1cccc(O[N+](=O)[O-])c1, [CH2]C(C)(C)C + O=[N+]([O-])Oc1c[c]ccc1, 104.8
- sulfooxy: CC(C)(C)Cc1cccc(OS(=O)(=O)O)c1, [CH2]C(C)(C)C + O=S(=O)(O)Oc1c[c]ccc1, 105.0